# Calculated geometry (isolated molecules, Å, at the energy minimum)

## CS(=O)(=O)c1ccc(/N=C/c2cccc(/C=N/O)c2)cn1, C14H13N3O3S

34
CS(=O)(=O)c1ccc(/N=C/c2cccc(/C=N/O)c2)cn1
C 2.18 -5.02 1.71
N 0.58 0.72 0.34
H 4.30 -1.13 2.98
O -3.03 3.61 -4.11
H 2.65 0.30 1.79
O -4.64 3.65 -2.22
C 3.34 -2.97 2.41
C 1.50 -1.37 1.09
H 0.55 -7.30 0.75
H 2.95 -5.61 2.21
H -3.48 6.15 -3.00
C 2.29 -3.56 1.73
N -0.92 3.25 -1.82
C -0.43 1.42 -0.34
C -1.79 1.11 -0.25
H -0.27 -1.10 -0.16
S -3.32 3.87 -2.73
C 3.48 -1.58 2.44
O 1.32 -6.98 1.23
C -0.06 2.52 -1.12
H -3.02 5.73 -1.32
C 2.56 -0.78 1.79
C -2.20 2.91 -1.73
C 0.51 -0.55 0.37
C -2.70 1.88 -0.96
H 0.55 -3.21 0.53
H 0.99 2.80 -1.17
H -2.12 0.30 0.39
C -2.84 5.53 -2.38
N 1.21 -5.60 1.12
H 4.07 -3.59 2.92
H -3.77 1.70 -0.91
H -1.80 5.65 -2.64
C 1.36 -2.75 1.06

Rotational constants (GHz): 0.774, 0.082, 0.076

## CCN1CCO[C@@H](CO)C1, C7H15NO2

25
CCN1CCO[C@@H](CO)C1
H -1.67 -1.91 2.41
N -0.22 0.22 -0.82
C -0.50 1.43 -2.97
H -0.40 0.49 -3.51
C 1.89 -0.30 0.27
C -0.89 -0.12 0.42
H -2.03 0.78 -1.63
H 1.07 1.66 0.04
H 2.87 0.08 0.55
C -1.02 1.18 -1.57
O 0.10 -2.40 3.25
H 1.64 0.92 -1.46
H 1.01 -2.08 3.22
H -0.79 -0.54 3.12
H -1.03 0.77 1.05
C -0.68 -1.46 2.55
H -1.19 2.07 -3.52
H 0.02 -2.06 0.61
H 0.47 1.92 -2.97
H -1.87 -0.54 0.19
H -1.08 2.14 -1.02
C -0.08 -1.14 1.20
O 1.22 -0.63 1.47
H 2.02 -1.21 -0.34
C 1.12 0.72 -0.53

Rotational constants (GHz): 3.143, 0.708, 0.607